## Computed conformers (gas phase, atoms numbered as in the SMILES, hydrogens last, from a machine-learned potential, ±0.4 kJ/mol)

### C#CC/C(C=O)=C\C=C

conformer	shape	energy above the lowest (kJ/mol)
1	C2-C3-C4-C5 -114°; C3-C4-C5-O6 -1°; C4-C7-C8-C9 179°	0.00
2	C2-C3-C4-C5 -91°; C3-C4-C5-O6 -1°; C4-C7-C8-C9 -34°	10.10
3	C2-C3-C4-C5 69°; C3-C4-C5-O6 -180°; C4-C7-C8-C9 179°	13.69
4	C2-C3-C4-C5 -75°; C3-C4-C5-O6 -180°; C4-C7-C8-C9 180°	13.75
5	C2-C3-C4-C5 69°; C3-C4-C5-O6 7°; C4-C7-C8-C9 -49°	20.52

17
C#CC/C(C=O)=C\C=C conformer 1, 0.00 kJ/mol
C 1.73 -2.09 1.26
C 0.63 -1.61 1.18
C -0.70 -1.01 1.06
C -0.65 0.45 0.67
C -1.12 1.44 1.65
O -1.56 1.16 2.74
C -0.22 0.91 -0.52
C 0.28 0.10 -1.61
C 0.67 0.63 -2.78
H 2.70 -2.51 1.34
H -1.21 -1.08 2.02
H -1.28 -1.57 0.34
H -1.05 2.49 1.32
H -0.24 1.98 -0.69
H 0.34 -0.97 -1.46
H 1.04 0.01 -3.58
H 0.63 1.70 -2.94

17
C#CC/C(C=O)=C\C=C conformer 2, 10.10 kJ/mol
C 2.68 1.05 -0.46
C 1.62 1.03 0.12
C 0.33 0.97 0.80
C -0.79 0.59 -0.14
C -1.49 1.69 -0.82
O -1.24 2.86 -0.65
C -1.24 -0.66 -0.37
C -0.74 -1.92 0.19
C 0.53 -2.19 0.49
H 3.62 1.09 -0.96
H 0.38 0.26 1.62
H 0.10 1.96 1.20
H -2.30 1.37 -1.51
H -2.09 -0.75 -1.03
H -1.49 -2.69 0.31
H 1.33 -1.48 0.32
H 0.80 -3.16 0.89

17
C#CC/C(C=O)=C\C=C conformer 3, 13.69 kJ/mol
C -1.29 2.29 -2.10
C -0.67 1.95 -1.12
C 0.11 1.50 0.04
C 0.74 0.15 -0.21
C 1.83 0.12 -1.21
O 2.44 -0.87 -1.53
C 0.38 -1.00 0.39
C -0.68 -1.18 1.36
C -0.96 -2.38 1.88
H -1.84 2.58 -2.95
H 0.89 2.23 0.24
H -0.53 1.48 0.92
H 2.07 1.10 -1.67
H 0.93 -1.88 0.09
H -1.26 -0.32 1.67
H -1.76 -2.51 2.61
H -0.41 -3.26 1.59

17
C#CC/C(C=O)=C\C=C conformer 4, 13.75 kJ/mol
C -2.01 -2.60 0.41
C -1.31 -1.71 0.83
C -0.43 -0.64 1.31
C 0.67 -0.35 0.32
C 1.77 -1.34 0.27
O 2.74 -1.26 -0.46
C 0.72 0.72 -0.51
C -0.28 1.76 -0.62
C -0.14 2.78 -1.48
H -2.63 -3.38 0.05
H 0.01 -0.94 2.26
H -1.02 0.25 1.51
H 1.66 -2.19 0.96
H 1.58 0.78 -1.15
H -1.17 1.70 -0.01
H 0.74 2.86 -2.11
H -0.89 3.55 -1.57

### C=C/C=C(/B(O)O)C(=O)Br

conformer	shape	energy above the lowest (kJ/mol)
1	C1-C2-C3-C4 179°; C3-C4-B5-O6 -19°; C4-B5-O6-H15 178°; C4-B5-O7-H16 -3°; C3-C4-C8-O9 -140°; hydrogen bond O7-H···O9 2.02 Å	0.00
2	C1-C2-C3-C4 179°; C3-C4-B5-O6 -11°; C4-B5-O6-H15 -180°; C4-B5-O7-H16 -9°; C3-C4-C8-O9 45°	0.25
3	C1-C2-C3-C4 39°; C3-C4-B5-O6 158°; C4-B5-O6-H15 -3°; C4-B5-O7-H16 177°; C3-C4-C8-O9 -132°; hydrogen bond O6-H···O9 2.09 Å	14.49
4	C1-C2-C3-C4 -178°; C3-C4-B5-O6 -9°; C4-B5-O6-H15 177°; C4-B5-O7-H16 180°; C3-C4-C8-O9 -63°	19.79

16
C=C/C=C(/B(O)O)C(=O)Br conformer 1, 0.00 kJ/mol
C 0.71 -2.99 0.19
C 0.50 -1.84 -0.46
C 0.06 -0.66 0.27
C -0.19 0.59 -0.19
B -0.45 1.74 0.87
O -0.78 1.36 2.13
O -0.34 3.06 0.57
C -0.14 1.02 -1.59
O 0.30 2.06 -1.98
Br -1.00 -0.15 -2.91
H 0.55 -3.07 1.25
H 1.05 -3.87 -0.33
H 0.67 -1.77 -1.52
H -0.02 -0.79 1.34
H -0.89 2.12 2.71
H -0.04 3.20 -0.34

16
C=C/C=C(/B(O)O)C(=O)Br conformer 2, 0.25 kJ/mol
C -0.94 -0.52 -2.91
C -1.05 -0.53 -1.57
C 0.04 -0.07 -0.73
C 0.08 -0.00 0.62
B 1.38 0.55 1.31
O 2.45 0.71 0.50
O 1.52 0.85 2.63
C -1.10 -0.50 1.36
O -1.73 -1.48 1.20
Br -1.70 0.77 2.80
H -0.04 -0.18 -3.39
H -1.75 -0.86 -3.54
H -1.96 -0.89 -1.11
H 0.92 0.29 -1.26
H 3.21 1.05 0.98
H 0.69 0.81 3.12

16
C=C/C=C(/B(O)O)C(=O)Br conformer 3, 14.49 kJ/mol
C 2.12 0.70 1.39
C 2.01 -0.30 0.52
C 0.74 -0.79 -0.00
C -0.35 -0.07 -0.34
B -1.72 -0.80 -0.64
O -2.91 -0.17 -0.55
O -1.66 -2.11 -0.97
C -0.40 1.41 -0.37
O -1.26 2.07 0.12
Br 0.94 2.28 -1.49
H 1.25 1.22 1.77
H 3.09 1.01 1.76
H 2.90 -0.85 0.21
H 0.63 -1.87 -0.08
H -2.83 0.74 -0.25
H -2.54 -2.48 -1.09

16
C=C/C=C(/B(O)O)C(=O)Br conformer 4, 19.79 kJ/mol
C 0.09 -3.03 0.84
C -0.33 -1.76 0.91
C 0.13 -0.75 -0.03
C -0.19 0.56 -0.03
B 0.39 1.54 -1.10
O 1.37 1.05 -1.92
O -0.15 2.79 -1.17
C -1.10 1.07 1.02
O -2.23 0.79 1.22
Br -0.18 2.35 2.21
H 0.79 -3.34 0.07
H -0.26 -3.77 1.53
H -1.04 -1.46 1.67
H 0.82 -1.09 -0.79
H 1.67 1.66 -2.60
H 0.23 3.37 -1.83

### C=C/C=C(/B(O)O)C(=O)C#CC

conformer	shape	energy above the lowest (kJ/mol)
1	C1-C2-C3-C4 180°; C3-C4-B5-O6 166°; C4-B5-O6-H17 -2°; C4-B5-O7-H18 179°; C3-C4-C8-O9 -155°; hydrogen bond O6-H···O9 1.88 Å	0.00
2	C1-C2-C3-C4 -180°; C3-C4-B5-O6 166°; C4-B5-O6-H17 -2°; C4-B5-O7-H18 179°; C3-C4-C8-O9 -155°; hydrogen bond O6-H···O9 1.88 Å	0.22
3	C1-C2-C3-C4 -179°; C3-C4-B5-O6 -169°; C4-B5-O6-H17 4°; C4-B5-O7-H18 -180°; C3-C4-C8-O9 -30°	11.66
4	C1-C2-C3-C4 40°; C3-C4-B5-O6 -20°; C4-B5-O6-H17 178°; C4-B5-O7-H18 -2°; C3-C4-C8-O9 -143°; hydrogen bond O7-H···O9 1.92 Å	16.22
5	C1-C2-C3-C4 178°; C3-C4-B5-O6 6°; C4-B5-O6-H17 -176°; C4-B5-O7-H18 178°; C3-C4-C8-O9 48°	34.82